## Tautomers (calculated, isolated molecules, 298.15 K, ±0.3 to 0.8 kcal/mol)

tautomer A                        tautomer B                         ΔH (A to B) (kcal/mol)  ΔG (A to B) (kcal/mol)
CS(=O)(=O)c1nc[nH]n1              CS(=O)(=O)c1ncn[nH]1               -1.2                    -1.3
CS(=O)(=O)c1nc[nH]n1              CS(=O)(=O)c1nnc[nH]1               3.2                     3.0
CSCOC(=O)CS(C)(=O)=O              CSCOC(O)=CS(C)(=O)=O               15.9                    16.1
CC(=O)ON=CS(C)(=O)=O              C=C(O)ON=CS(C)(=O)=O               24.2                    25.2
CC(=O)c1cc(F)nc(C(N)=O)c1         CC(=O)c1cc(F)nc(C(=N)O)c1          12.3                    12.7
CC(=O)c1cc(F)nc(C(N)=O)c1         C=C(O)c1cc(F)nc(C(N)=O)c1          10.2                    10.6
CC(=O)c1cc(F)nc(C(N)=O)c1         C=C(O)c1cc(F)nc(C(=N)O)c1          22.4                    23.3
CC(C)OC(=O)CCc1ccccc1             CC(C)OC(O)=CCc1ccccc1              26.5                    26.2
O=CC(O)CO                         OC=C(O)CO                          6.2                     6.0
O=CC(O)CO                         O=C(CO)CO                          -2.5                    -2.9
CCCC(=S)CCl                       CCCC(S)=CCl                        -1.7                    -1.7
CCCC(=S)CCl                       CCC=C(S)CCl                        -1.3                    -1.7
NC(=O)c1ccc2nc(C(F)(F)F)[nH]c2c1  N=C(O)C1C=CC2=NC(C(F)(F)F)=NC2=C1  47.2                    47.0
NC(=O)c1ccc2nc(C(F)(F)F)[nH]c2c1  NC(=O)c1ccc2[nH]c(C(F)(F)F)nc2c1   0.1                     0.0
NC(=O)c1ccc2nc(C(F)(F)F)[nH]c2c1  NC(O)=c1ccc2c(c1)N=C(C(F)(F)F)N=2  31.7                    31.7
NC(=O)c1ccc2nc(C(F)(F)F)[nH]c2c1  NC(=O)C1C=CC2=NC(C(F)(F)F)=NC2=C1  34.6                    34.1
CC(C)c1nccc(NC2CNC3OCCC23)n1      CC(C)=C1N=CC=C(NC2CNC3OCCC23)N1    31.1                    30.2
CC(C)c1nccc(NC2CNC3OCCC23)n1      CC(C)c1nc(=NC2CNC3OCCC23)cc[nH]1   19.0                    18.5
CC(C)c1nccc(NC2CNC3OCCC23)n1      CC(C)=C1N=C(NC2CNC3OCCC23)C=CN1    21.7                    20.5
CC(C)c1nccc(NC2CNC3OCCC23)n1      CC(C)c1nccc(=NC2CNC3OCCC23)[nH]1   14.6                    14.3
CC(=O)CC(O)OC(F)(F)F              CC(O)=CC(O)OC(F)(F)F               10.0                    10.2
CC(=O)CC(O)OC(F)(F)F              C=C(O)CC(O)OC(F)(F)F               12.2                    12.6
CC(C)CSCC=O                       CC(C)CSC=CO                        4.3                     4.7
CC(=O)OC1CCC(Cl)CC1               C=C(O)OC1CCC(Cl)CC1                26.3                    27.1